## Calculated geometry and vibrations (gas phase, Å, at the energy minimum)

### C[C@@H](CCl)[C@@H]1CCC[C@@H]1[P@](C)CP(C)C, C12H25ClP2

40
C[C@@H](CCl)[C@@H]1CCC[C@@H]1[P@](C)CP(C)C
H -1.117 0.000 1.560
P 0.771 0.130 -1.170
H 0.212 1.532 0.751
H -2.672 -2.211 -2.423
C -1.897 -1.545 -0.511
H 1.865 -2.532 1.264
H -0.681 -2.852 0.647
H 1.960 1.236 0.677
H -1.085 3.336 -0.375
C -0.757 -1.017 1.739
H 3.207 -0.227 -0.998
C 1.443 4.137 0.771
P 1.333 3.096 -0.739
C 0.694 -0.998 2.259
H -0.705 2.805 -2.027
H -1.731 -3.429 -1.558
C 1.574 -1.494 1.092
H 2.497 -0.923 0.992
H 0.981 0.006 2.571
H -3.337 -1.131 1.061
C 0.685 -1.434 -0.159
H 2.524 -0.893 -2.495
C -3.223 -1.777 0.195
H 0.992 -2.193 -0.885
H 0.809 -1.644 3.128
C 2.486 -0.056 -1.799
H 2.768 0.849 -2.335
H -1.910 -0.482 -0.785
C -1.797 -2.366 -1.790
H -4.056 -1.618 -0.484
H 1.445 5.189 0.487
H 2.375 3.928 1.294
C 1.072 1.459 0.079
H -1.442 -1.480 2.447
C -0.401 3.465 -1.216
H -0.917 -2.080 -2.364
Cl -3.401 -3.455 0.809
H 0.606 3.954 1.448
C -0.706 -1.782 0.412
H -0.465 4.494 -1.570

Frequencies (harmonic, cm-1): 27, 32, 47, 78, 82, 92, 120, 143, 152, 177, 190, 192, 194, 209, 214, 217, 228, 241, 273, 280, 314, 327, 372, 423, 442, 525, 602, 634, 659, 690, 703, 714, 726, 737, 752, 775, 787, 829, 851, 877, 884, 897, 901, 910, 920, 936, 942, 967, 986, 999, 1026, 1058, 1081, 1090, 1098, 1125, 1135, 1150, 1192, 1215, 1231, 1234, 1262, 1287, 1294, 1305, 1314, 1320, 1322, 1328, 1334, 1344, 1350, 1362, 1409, 1414, 1420, 1466, 1467, 1469, 1475, 1477, 1481, 1486, 1494, 1502, 1503, 1509, 1521, 2994, 3009, 3010, 3018, 3021, 3026, 3029, 3031, 3036, 3046, 3063, 3075, 3082, 3089, 3092, 3108, 3109, 3110, 3111, 3113, 3122, 3124, 3131, 3131, 3150
Zero-point energy: 919 kJ/mol
Entropy at 298.15 K (vibrations below 60 cm^-1 counted as 60): 601.1 J/(mol K)
Rotational constants (GHz): 0.688, 0.212, 0.206

### C[C@@H](CCl)[C@H]1CCC[C@@H]1[P@@](C)CP(C)C, C12H25ClP2

40
C[C@@H](CCl)[C@H]1CCC[C@@H]1[P@@](C)CP(C)C
C 0.563 -2.492 -2.064
H 0.506 -3.269 -2.825
H 1.408 -0.781 -3.143
C -1.829 -0.602 0.197
H -1.625 0.408 0.564
H 0.002 2.098 0.239
H -1.374 -1.484 2.110
H -3.324 -1.519 -1.087
H 2.726 2.548 -1.773
H -2.501 -2.446 1.121
H 1.659 2.565 0.633
C 1.906 1.893 -2.065
H -0.566 -3.343 -0.383
C -0.517 -1.146 -0.388
C -2.201 -1.440 1.407
H 0.934 3.237 2.992
C 0.289 2.376 3.174
C -0.608 -2.512 -1.088
H -1.540 -2.597 -1.649
H 3.060 1.854 2.573
H 2.689 0.535 3.703
C 0.135 -0.191 -1.430
H -0.559 0.603 -1.716
H 3.122 0.164 2.031
C -2.969 -0.525 -0.812
H 0.177 -1.259 0.452
C 0.487 -1.081 -2.642
H 1.502 -2.616 -1.521
H -0.317 -1.030 -3.380
Cl -3.583 -0.739 2.308
H -3.811 0.020 -0.392
H -2.656 -0.016 -1.724
C 2.595 0.870 2.671
P 1.668 0.607 -0.772
P 0.821 0.911 2.204
H 0.311 2.133 4.236
H 2.172 1.426 -3.012
C 0.979 1.711 0.546
H -0.737 2.635 2.912
H 1.005 2.494 -2.205

Frequencies (harmonic, cm-1): 24, 40, 43, 68, 76, 99, 107, 130, 139, 183, 195, 199, 202, 210, 220, 226, 247, 254, 263, 285, 296, 304, 325, 385, 446, 515, 586, 632, 655, 685, 707, 708, 730, 752, 774, 787, 830, 834, 874, 876, 876, 898, 903, 909, 923, 930, 934, 960, 966, 995, 1028, 1048, 1072, 1089, 1106, 1121, 1143, 1148, 1165, 1202, 1237, 1241, 1267, 1271, 1294, 1315, 1316, 1320, 1329, 1333, 1350, 1352, 1360, 1378, 1397, 1419, 1420, 1466, 1467, 1471, 1474, 1475, 1480, 1481, 1492, 1495, 1503, 1513, 1514, 2996, 3008, 3020, 3021, 3022, 3024, 3030, 3039, 3039, 3043, 3048, 3057, 3078, 3084, 3095, 3106, 3110, 3110, 3111, 3112, 3124, 3127, 3129, 3130, 3146
Zero-point energy: 919 kJ/mol
Entropy at 298.15 K (vibrations below 60 cm^-1 counted as 60): 604.0 J/(mol K)
Rotational constants (GHz): 0.415, 0.356, 0.226

### CN[C@@H]1C[C@@H]2[C@@H](CCN2C)[C@H](C(=O)O[C@@H]2CCCCO[C@H]2C)C1, C18H32N2O3

55
CN[C@@H]1C[C@@H]2[C@@H](CCN2C)[C@H](C(=O)O[C@@H]2CCCCO[C@H]2C)C1
H -1.671 4.613 -2.818
H 3.225 -2.293 2.451
C 2.609 -2.156 1.564
H -0.331 1.160 0.317
H -0.138 0.401 -2.611
H -2.520 0.269 0.141
N -1.986 2.743 -1.941
H 1.274 4.812 -0.099
H 0.754 -2.162 2.645
H -1.613 -3.036 -0.155
H -0.765 3.307 -0.319
H 3.074 -2.693 0.737
O 0.386 -1.295 0.099
H 2.507 4.439 1.095
H 0.772 -3.310 -0.170
H 2.605 2.734 -2.078
H -2.444 -4.529 1.511
C -0.729 2.647 -1.202
H 2.566 -1.098 1.319
C 0.174 -1.114 -1.219
O 1.367 -4.083 2.162
C -1.374 -4.325 1.558
H -3.863 1.834 -1.665
H -1.491 -5.003 3.613
H 2.170 0.453 -0.647
H 0.726 -5.612 3.256
H -1.210 -3.289 3.428
C 0.224 0.349 -1.583
C 0.335 -2.653 0.583
H -2.501 4.679 -1.248
C 1.224 -2.711 1.822
C -2.936 2.007 -1.120
H 0.335 2.634 -3.062
H 0.886 -4.109 4.170
H 2.697 2.300 0.316
C 1.672 0.866 -1.526
O -0.020 -2.016 -1.995
C -2.176 0.730 -0.783
H -3.357 4.116 -2.699
H -0.871 -5.149 1.049
H -2.303 0.005 -1.589
C -1.123 -3.012 0.819
C -0.703 1.186 -0.705
C -0.942 -4.267 3.022
C 2.185 4.241 0.074
H -3.178 2.567 -0.200
C -2.398 4.108 -2.185
C 1.752 2.400 -1.468
C 0.481 3.015 -2.050
H 2.955 4.615 -0.614
H -1.576 -2.194 1.388
H 2.209 0.500 -2.402
C 0.547 -4.539 3.221
N 1.922 2.818 -0.077
H 0.584 4.098 -2.132

Frequencies (harmonic, cm-1): 3, 26, 34, 50, 64, 71, 83, 103, 129, 146, 155, 174, 194, 213, 222, 234, 241, 254, 267, 282, 295, 301, 340, 341, 365, 371, 392, 402, 430, 441, 468, 488, 508, 533, 544, 594, 604, 647, 690, 751, 762, 774, 794, 816, 838, 847, 856, 874, 888, 890, 929, 948, 952, 964, 971, 983, 992, 998, 1026, 1040, 1052, 1062, 1069, 1084, 1084, 1111, 1111, 1122, 1132, 1133, 1146, 1152, 1160, 1170, 1173, 1180, 1193, 1201, 1220, 1228, 1230, 1252, 1255, 1265, 1270, 1278, 1287, 1303, 1310, 1312, 1318, 1333, 1335, 1342, 1354, 1356, 1369, 1371, 1378, 1379, 1380, 1392, 1398, 1401, 1403, 1410, 1411, 1416, 1419, 1454, 1459, 1478, 1490, 1493, 1494, 1496, 1496, 1501, 1502, 1505, 1506, 1507, 1511, 1515, 1520, 1529, 1782, 2913, 2922, 2932, 2938, 2965, 2998, 3008, 3021, 3034, 3041, 3041, 3046, 3046, 3051, 3067, 3072, 3076, 3077, 3079, 3086, 3088, 3090, 3092, 3093, 3099, 3100, 3114, 3121, 3122, 3126, 3140, 3520
Zero-point energy: 1302 kJ/mol
Entropy at 298.15 K (vibrations below 60 cm^-1 counted as 60): 661.2 J/(mol K)
Rotational constants (GHz): 0.450, 0.140, 0.122

### CN[C@@H]1C[C@H](C(=O)O[C@@H]2CCCCO[C@H]2C)[C@H]2CCN(C)[C@@H]2C1, C18H32N2O3

55
CN[C@@H]1C[C@H](C(=O)O[C@@H]2CCCCO[C@H]2C)[C@H]2CCN(C)[C@@H]2C1
H 3.549 3.801 1.555
H -2.777 2.378 -0.006
C -5.509 -0.683 -1.767
N -4.514 -0.082 -0.909
C -0.308 -4.577 -0.031
H -3.746 -2.841 -0.898
H -6.435 -0.113 -1.708
C -1.671 -2.584 -0.389
H 2.767 -0.642 2.671
O 4.401 1.242 1.900
H -0.050 -4.591 -1.099
H 0.511 -4.103 0.506
C 3.234 -0.806 1.700
C 2.436 2.660 0.089
H 2.558 2.379 -0.962
H 5.728 3.688 0.059
C 4.962 2.920 0.175
H 6.175 1.257 0.843
C -3.128 -2.124 -0.349
H -0.999 -1.575 1.373
H -2.138 1.896 -1.572
H -0.378 -5.604 0.322
O 1.290 0.560 0.204
C -0.749 -1.582 0.308
C 3.523 0.528 1.043
H 2.568 -1.410 1.087
H 5.922 2.511 2.061
C -2.356 0.246 -0.178
C 5.441 1.956 1.257
C -0.003 0.785 0.504
H -3.477 -2.101 0.686
N -1.560 -3.889 0.249
C -3.219 -0.738 -0.947
C -4.217 1.305 -1.293
H -5.720 -1.701 -1.445
H -2.851 -0.784 -1.994
H 3.514 4.487 -0.057
C -0.899 -0.159 -0.259
H -2.666 0.195 0.868
C 3.608 3.551 0.494
H -5.187 -0.707 -2.821
H -2.329 -4.465 -0.068
H 0.289 -1.901 0.215
H -1.361 -2.638 -1.448
C -2.797 1.592 -0.756
O -0.376 1.615 1.294
H -0.563 -0.155 -1.301
H 3.991 0.366 0.065
H 1.501 3.216 0.167
H -4.234 1.406 -2.389
H 4.166 -1.345 1.853
H 1.893 1.599 1.888
C 2.266 1.378 0.888
H -4.974 1.975 -0.888
H 4.892 2.409 -0.788

Frequencies (harmonic, cm-1): 11, 27, 42, 58, 67, 76, 92, 100, 124, 129, 137, 152, 182, 186, 212, 226, 227, 256, 262, 284, 295, 299, 315, 339, 355, 373, 381, 410, 426, 432, 441, 468, 507, 524, 533, 580, 595, 615, 658, 716, 766, 794, 796, 816, 817, 859, 874, 881, 887, 896, 935, 946, 958, 973, 983, 992, 1005, 1023, 1027, 1038, 1044, 1069, 1077, 1082, 1100, 1110, 1129, 1132, 1133, 1141, 1150, 1160, 1161, 1170, 1173, 1186, 1193, 1203, 1215, 1226, 1231, 1233, 1254, 1256, 1268, 1269, 1285, 1295, 1302, 1305, 1310, 1312, 1331, 1336, 1352, 1363, 1370, 1371, 1379, 1382, 1388, 1399, 1399, 1403, 1412, 1415, 1418, 1420, 1432, 1455, 1461, 1489, 1490, 1494, 1495, 1496, 1500, 1501, 1503, 1505, 1506, 1506, 1508, 1515, 1528, 1528, 1785, 2845, 2902, 2930, 2944, 2965, 2999, 3007, 3024, 3024, 3026, 3034, 3037, 3041, 3047, 3048, 3057, 3072, 3077, 3080, 3081, 3083, 3083, 3087, 3094, 3099, 3101, 3122, 3127, 3128, 3131, 3142, 3526
Zero-point energy: 1300 kJ/mol
Entropy at 298.15 K (vibrations below 60 cm^-1 counted as 60): 669.0 J/(mol K)
Rotational constants (GHz): 0.442, 0.126, 0.102

### CN[C@@H]1C[C@H](C(=O)O[C@H]2CCCCO[C@H]2C)[C@@H]2CCN(C)[C@@H]2C1, C18H32N2O3

55
CN[C@@H]1C[C@H](C(=O)O[C@H]2CCCCO[C@H]2C)[C@@H]2CCN(C)[C@@H]2C1
H 0.929 3.267 3.829
H -0.873 3.281 5.571
H -2.161 -1.048 -4.636
C -2.977 1.556 0.854
C -2.360 2.292 4.394
H -1.506 -1.548 -0.659
H 0.848 1.769 1.954
C 1.947 -1.299 -0.448
H 2.249 -1.733 -4.575
C -0.497 -1.438 -1.055
C -0.109 2.064 2.385
H 0.521 -2.672 0.382
C 0.278 -0.829 1.314
C 1.179 -2.945 -2.240
C -2.524 1.194 2.252
H -2.300 -0.709 -2.905
H -2.891 0.705 0.183
H 0.491 1.671 4.395
H -2.202 1.263 4.734
C 2.203 0.215 -0.615
H 0.010 -1.051 -3.661
H -1.320 4.104 4.085
C 0.529 -1.628 0.054
H 2.828 0.615 0.181
N -0.590 -1.859 -3.532
H -0.424 -0.418 -1.438
C -1.095 3.125 4.513
C 2.199 -1.888 -1.857
H 1.386 -3.353 -3.229
O -0.749 0.027 1.190
O 0.946 -0.934 2.314
C -0.261 -2.423 -2.225
C 2.806 -0.975 -4.027
O -2.844 2.313 3.058
H -2.619 -2.334 -3.524
C 2.852 0.322 -1.986
C 0.127 2.528 3.822
H 2.808 -0.061 -4.619
H -2.381 2.376 0.458
H -3.146 2.726 5.012
C -1.029 0.851 2.340
H 3.206 -2.338 -1.877
N 2.177 -0.721 -2.746
H -0.835 0.240 3.221
H -4.016 1.877 0.895
H 2.718 1.293 -2.461
C -1.983 -1.456 -3.644
H 1.281 -3.772 -1.533
H -3.089 0.321 2.603
H 2.660 -1.718 0.260
H 3.846 -1.317 -3.911
H -0.924 -3.284 -2.091
H -0.516 2.872 1.775
H 1.263 0.768 -0.614
H 3.935 0.119 -1.919

Frequencies (harmonic, cm-1): 11, 29, 43, 64, 71, 81, 95, 120, 130, 139, 161, 194, 198, 219, 233, 241, 255, 264, 273, 293, 302, 303, 332, 346, 366, 392, 406, 418, 421, 444, 478, 491, 513, 517, 575, 595, 620, 648, 688, 719, 768, 779, 805, 820, 830, 857, 862, 874, 884, 901, 922, 934, 952, 964, 976, 978, 985, 1003, 1019, 1029, 1036, 1057, 1068, 1076, 1077, 1105, 1111, 1114, 1121, 1142, 1152, 1153, 1158, 1166, 1174, 1178, 1187, 1191, 1226, 1230, 1236, 1252, 1256, 1258, 1275, 1286, 1291, 1298, 1311, 1316, 1324, 1333, 1343, 1350, 1356, 1359, 1362, 1372, 1377, 1385, 1386, 1389, 1392, 1397, 1404, 1404, 1410, 1425, 1430, 1456, 1456, 1477, 1484, 1487, 1487, 1497, 1497, 1501, 1502, 1502, 1504, 1508, 1510, 1517, 1521, 1528, 1772, 2911, 2923, 2945, 2977, 2982, 3013, 3018, 3027, 3032, 3034, 3045, 3048, 3048, 3054, 3055, 3065, 3074, 3078, 3080, 3082, 3085, 3087, 3088, 3094, 3098, 3102, 3115, 3116, 3124, 3131, 3150, 3488
Zero-point energy: 1303 kJ/mol
Entropy at 298.15 K (vibrations below 60 cm^-1 counted as 60): 652.0 J/(mol K)
Rotational constants (GHz): 0.493, 0.138, 0.124

### COOCc1ccc(N)cc1, C8H11NO2

22
COOCc1ccc(N)cc1
C 0.834 1.048 -0.004
H 2.251 0.904 -1.610
H -3.669 0.252 -0.489
C 1.677 0.363 -0.869
N 2.584 -1.728 -1.700
C 0.081 0.373 0.952
H 0.754 2.124 -0.079
C 0.194 -1.015 1.021
C 1.030 -1.711 0.161
H -0.621 2.166 1.903
H 1.102 -2.789 0.227
O -2.233 0.969 1.448
H -1.952 -0.035 -0.895
O -2.345 1.688 0.189
H -0.387 -1.560 1.754
C -2.727 0.722 -0.770
H 3.348 -1.194 -2.080
H -2.854 1.283 -1.693
H -0.872 0.687 2.854
C 1.784 -1.027 -0.796
H 2.893 -2.626 -1.370
C -0.872 1.105 1.847

Frequencies (harmonic, cm-1): 40, 56, 107, 127, 200, 225, 284, 304, 354, 403, 416, 432, 456, 500, 585, 629, 652, 730, 789, 814, 831, 839, 865, 952, 973, 993, 1028, 1037, 1060, 1099, 1144, 1183, 1197, 1215, 1246, 1278, 1307, 1346, 1357, 1381, 1454, 1472, 1476, 1483, 1519, 1562, 1635, 1658, 1675, 3030, 3044, 3102, 3111, 3134, 3168, 3170, 3184, 3188, 3570, 3673
Zero-point energy: 477 kJ/mol
Entropy at 298.15 K (vibrations below 60 cm^-1 counted as 60): 427.9 J/(mol K)
Rotational constants (GHz): 2.287, 0.637, 0.608